Calculated positions (Å), displacements from the relaxed shape (Å), forces (kJ/mol/Å, ±0.9) and work on the way back, half of force times distance (kJ/mol), distorted molecules. Atoms in the order of the SMILES, hydrogens last

CP(C)CC(=O)/C=C(\O)S(C)(=O)=O

26
positions, displacements, forces, work
C 3.247 -0.305 1.606 0.017 -0.017 0.013 51.1 352.2 152.2 1.6
P 1.702 -0.022 2.702 -0.065 0.006 0.039 165.0 -210.6 -34.2 6.7
C 0.756 -1.561 2.129 -0.004 -0.077 -0.042 -95.4 372.9 -51.2 13.1
C 0.947 1.309 1.813 0.029 -0.058 0.064 -180.7 215.2 -174.4 14.4
C 0.609 1.018 0.318 -0.020 -0.043 -0.004 346.1 170.4 34.0 7.2
O 1.483 1.273 -0.558 -0.001 0.026 -0.003 -68.4 -33.5 78.6 0.5
C -0.621 0.504 -0.072 0.048 0.015 -0.051 -293.6 -57.6 438.5 18.7
C -0.880 0.101 -1.278 0.030 -0.031 0.022 -35.7 36.9 -364.0 5.1
O -0.072 0.268 -2.326 0.005 -0.003 -0.009 62.5 24.2 50.2 0.1
S -2.481 -0.577 -1.748 -0.028 0.079 -0.005 120.5 -568.0 177.9 24.6
C -3.013 0.331 -3.082 0.000 -0.019 -0.008 -64.0 172.0 -170.6 1.0
O -2.083 -1.975 -2.267 0.057 -0.021 -0.014 -152.8 413.6 146.8 9.7
O -3.370 -0.451 -0.572 -0.033 0.051 0.057 132.7 5.7 -231.8 8.7
H 3.938 0.743 1.675 0.039 0.175 0.000 -163.7 -297.1 -15.4 29.2
H 2.976 -0.460 0.590 0.002 -0.025 0.046 -16.5 -6.5 -82.0 1.8
H 3.753 -1.161 2.006 -0.007 0.006 0.045 52.3 -22.6 19.2 -0.2
H -0.224 -1.403 2.539 0.031 -0.019 -0.015 -76.2 -6.0 -1.1 1.1
H 0.687 -1.709 1.067 -0.034 -0.061 -0.027 20.6 -20.4 -33.6 -0.7
H 1.146 -2.313 2.669 -0.058 0.048 0.028 150.1 -278.8 136.3 9.1
H -0.017 1.614 2.323 -0.021 0.016 0.027 98.7 -36.6 -40.4 1.9
H 1.630 2.212 1.837 0.032 -0.004 0.029 -63.8 -103.5 -3.5 0.9
H -1.417 0.375 0.732 0.019 0.036 0.010 104.1 9.8 -129.8 -0.5
H 0.766 0.744 -1.953 0.028 0.060 -0.035 -100.4 -61.6 -9.5 3.1
H -3.961 -0.155 -3.445 -0.024 -0.046 -0.025 95.1 52.4 39.5 2.8
H -2.240 0.391 -3.900 0.020 0.051 -0.043 -71.6 -43.6 97.2 3.9
H -3.190 1.374 -2.722 0.008 0.019 -0.016 -15.8 -78.6 -29.0 0.6

Sum of the work: 164.2 kJ/mol. Energy above the relaxed shape: 172.7 kJ/mol

O=C[C@H](CO)CC(=O)O

17
positions, displacements, forces, work
O -1.392 1.468 -0.796 0.013 -0.090 0.034 -17.1 20.3 -9.8 1.2
C -0.204 1.589 -0.602 0.013 -0.033 0.030 -70.4 208.8 -246.1 7.6
C 0.487 0.801 0.348 -0.015 0.038 -0.030 184.1 -303.8 189.4 10.0
C 1.783 0.183 -0.235 0.040 0.040 0.046 -229.4 -269.8 -109.6 12.5
O 1.518 -0.334 -1.581 0.010 0.011 -0.002 22.6 -18.1 95.4 0.1
C -0.464 -0.208 1.071 -0.002 -0.015 -0.004 403.9 -183.9 -194.8 -1.4
C -1.199 -1.115 0.186 0.022 0.010 0.015 41.9 -90.9 -333.6 2.5
O -0.766 -1.599 -0.883 0.027 0.050 -0.052 -97.2 56.2 231.1 5.9
O -2.420 -1.350 0.624 0.025 0.039 -0.017 -181.0 -251.0 -159.0 5.8
H 0.404 2.329 -1.233 -0.012 -0.001 -0.041 -54.4 -72.5 75.1 1.2
H 0.891 1.369 1.151 0.015 -0.076 0.002 9.0 111.7 75.7 4.1
H 2.176 -0.588 0.482 0.026 0.043 0.103 -39.6 44.3 -68.4 3.1
H 2.538 0.863 -0.408 0.033 -0.052 -0.023 135.5 169.8 -10.4 2.1
H 0.782 -0.990 -1.567 0.006 -0.015 -0.048 57.9 67.8 47.7 1.5
H 0.119 -0.893 1.733 0.024 -0.068 -0.038 -24.5 73.1 -23.8 2.3
H -1.098 0.338 1.590 0.090 -0.029 -0.069 -292.7 211.6 258.3 25.2
H -2.867 -2.062 -0.021 -0.021 -0.047 -0.046 151.2 226.2 182.8 11.1

Sum of the work: 94.7 kJ/mol. Energy above the relaxed shape: 94.1 kJ/mol

C#CC/C=C/S[C@H](C=C)C(F)F

22
positions, displacements, forces, work
C 2.581 2.306 -0.778 -0.260 -0.004 0.022 182.6 52.3 31.3 23.5
C 2.677 1.208 -1.367 -0.107 -0.037 -0.007 -10.4 759.5 424.1 15.0
C 2.699 0.048 -2.005 -0.003 0.096 0.028 -128.8 -644.3 -216.6 33.8
C 1.581 -0.937 -1.719 -0.025 0.008 -0.197 -396.5 100.4 564.8 50.3
C 0.724 -0.648 -0.510 -0.096 0.005 -0.024 764.3 427.7 -473.3 29.9
S -0.162 -1.812 0.020 0.178 -0.016 -0.138 -479.0 -276.0 310.7 61.9
C -1.712 -0.576 0.604 -0.039 0.041 0.023 444.2 59.6 -136.3 9.0
C -1.347 0.329 1.665 -0.043 0.101 -0.089 -74.5 -242.7 -308.7 -3.1
C -1.139 1.572 1.562 -0.058 0.035 -0.095 125.7 249.3 370.4 16.9
C -2.718 -1.483 0.877 0.207 -0.045 0.059 -859.5 -301.5 -225.0 88.8
F -3.925 -0.656 1.108 0.046 -0.045 0.045 129.2 -38.5 0.1 -3.8
F -2.858 -2.406 1.852 -0.082 -0.175 -0.058 194.5 67.5 88.3 16.4
H 2.931 3.350 -0.217 0.028 0.099 0.096 -141.1 -338.9 -184.4 27.6
H 3.466 -0.675 -1.776 -0.196 -0.113 0.159 145.9 62.6 -34.0 20.5
H 2.478 0.113 -3.032 -0.079 -0.003 0.071 97.0 59.6 -172.3 10.0
H 1.496 -1.995 -2.039 0.011 -0.109 0.005 36.7 103.5 -57.2 5.6
H 1.127 0.271 0.137 0.205 -0.011 0.085 -139.4 -175.5 -146.3 19.5
H -1.839 -0.005 -0.296 0.022 -0.007 0.001 -65.7 -39.4 -68.9 0.6
H -1.265 -0.238 2.440 -0.076 0.051 -0.258 55.4 -219.7 548.9 78.5
H -1.117 1.998 0.652 0.069 -0.059 -0.062 -12.6 195.2 -265.4 -2.0
H -0.879 2.064 2.525 -0.085 -0.057 0.005 -14.4 25.5 -121.5 0.4
H -3.137 -2.093 -0.010 0.043 -0.019 0.019 145.8 114.0 71.2 -2.7

Sum of the work: 496.6 kJ/mol. Energy above the relaxed shape: 509.9 kJ/mol

O=C(CBr)C[C@H](O)Oc1ccccc1

25
positions, displacements, forces, work
O -2.675 1.809 1.065 -0.098 -0.100 -0.004 -176.5 101.0 471.0 -2.7
C -1.990 2.211 0.215 -0.050 0.069 0.153 151.3 -281.0 -688.2 66.1
C -1.112 3.427 -0.051 0.002 0.030 -0.010 27.4 -144.1 -222.6 1.0
Br -1.961 4.500 -1.509 -0.172 0.024 -0.001 37.7 -70.0 43.7 4.1
C -2.010 1.129 -0.995 -0.107 -0.029 0.091 968.8 274.0 187.7 47.3
C -1.305 -0.174 -0.466 0.013 -0.018 0.116 -205.1 -61.7 -373.7 22.5
O -2.158 -0.800 0.406 -0.040 -0.028 0.038 146.4 -181.4 -29.2 0.9
O 0.022 0.149 -0.087 0.061 -0.047 -0.007 -629.8 694.5 -105.5 35.2
C 0.802 -0.743 0.097 -0.054 0.073 -0.065 804.1 -885.8 344.8 65.2
C 2.257 -0.409 0.435 0.090 0.002 0.034 -690.3 437.1 -269.2 35.2
C 3.130 -1.319 0.504 -0.019 0.039 -0.143 562.2 -310.0 285.7 31.8
C 2.794 -2.664 0.657 -0.037 0.050 0.004 532.2 -287.6 -26.7 17.1
C 1.647 -3.141 0.295 0.127 -0.035 -0.123 -771.6 -138.5 125.2 54.3
C 0.491 -2.112 0.262 -0.030 0.054 0.084 164.0 -93.8 -165.5 11.9
H -0.016 3.283 -0.302 0.066 0.125 -0.024 -160.5 -24.8 27.7 7.2
H -1.277 4.018 0.725 -0.079 0.036 -0.141 3.8 277.9 334.4 18.7
H -1.299 1.505 -1.823 0.008 -0.033 0.088 -111.1 -44.7 95.9 -4.5
H -2.833 0.887 -1.402 0.088 -0.093 0.030 -616.2 -137.3 -229.3 24.2
H -1.289 -0.965 -1.353 -0.093 -0.098 0.047 60.3 168.1 150.4 7.5
H -2.473 -0.161 0.987 -0.019 -0.075 0.028 -104.0 165.3 175.7 2.8
H 2.417 0.650 0.325 0.019 0.006 -0.060 55.1 23.1 31.7 0.4
H 4.182 -1.114 0.841 0.018 -0.076 0.010 -96.8 24.7 -79.1 2.2
H 3.639 -3.469 0.852 0.044 -0.016 0.009 -147.1 191.7 -29.6 4.9
H 1.255 -4.296 0.462 -0.003 -0.141 0.030 137.9 301.9 -66.7 22.5
H -0.541 -2.459 0.135 -0.041 0.025 0.095 57.5 1.5 11.2 0.6

Sum of the work: 476.4 kJ/mol. Energy above the relaxed shape: 472.4 kJ/mol

C=C(C)[C@H]1CC[C@@H]([C@H]2CO2)C1=O

26
positions, displacements, forces, work
C -2.645 -1.631 -1.999 -0.026 -0.193 -0.185 223.7 889.4 136.3 101.3
C -1.745 -0.555 -1.398 0.010 0.014 -0.112 -140.6 -184.7 20.0 3.1
C -1.677 1.051 -1.487 0.154 0.149 0.078 -351.6 -429.1 -240.6 68.4
C -0.751 -0.946 -0.383 -0.092 0.089 -0.011 115.7 -724.7 -277.2 36.0
C 0.658 -0.913 -0.913 -0.123 -0.097 -0.061 578.5 -205.3 -41.3 24.4
C 1.718 -0.943 0.343 0.096 -0.034 -0.085 -172.1 796.6 -66.6 19.0
C 0.792 -0.010 1.252 0.015 0.208 -0.249 42.9 -504.5 567.1 122.8
C 0.883 1.363 1.742 -0.172 0.108 0.054 888.7 -546.0 -632.1 123.0
C 2.257 1.873 1.594 -0.141 0.049 -0.082 377.6 -600.1 152.4 47.6
O 1.451 2.017 0.611 -0.081 0.048 0.068 -241.1 293.3 -499.4 0.2
C -0.564 -0.235 0.812 0.100 0.131 -0.188 -128.2 28.0 366.9 39.1
O -1.401 0.062 1.622 0.233 0.039 0.022 -247.8 68.4 10.5 27.4
H -2.428 -2.464 -1.390 0.134 0.031 0.203 -97.7 -141.9 -17.3 10.5
H -3.473 -0.906 -2.460 -0.065 0.203 0.017 104.9 -303.0 50.7 33.7
H -2.060 1.512 -0.633 -0.083 0.052 0.007 33.3 53.1 170.9 -0.6
H -0.755 1.354 -1.917 0.156 0.084 0.105 23.4 64.4 -46.5 -2.1
H -2.628 0.962 -2.073 0.029 -0.163 0.163 96.8 186.4 -91.4 21.2
H -0.821 -2.188 -0.186 -0.026 -0.084 -0.018 -45.3 288.2 35.0 11.8
H 1.369 -1.698 -1.556 0.293 -0.156 0.050 -317.2 182.6 41.6 59.7
H 0.764 0.085 -1.146 -0.121 -0.098 0.129 79.9 193.4 -190.7 26.6
H 1.735 -1.887 0.607 -0.035 0.068 -0.093 53.6 -416.0 213.0 25.0
H 2.702 -0.336 0.399 0.098 0.122 0.097 -118.3 -164.0 -135.5 22.4
H 0.798 -0.641 2.487 -0.047 0.053 0.006 -25.7 130.5 -315.4 -3.1
H 0.396 1.931 2.253 0.111 0.151 0.011 -660.4 512.8 559.0 -5.1
H 3.183 1.142 1.528 -0.070 -0.038 0.010 -187.4 63.3 -32.1 -5.2
H 2.655 2.599 2.103 0.065 -0.142 -0.117 114.7 469.0 262.5 44.9

Sum of the work: 852.0 kJ/mol. Energy above the relaxed shape: 919.2 kJ/mol